Geometry, calculated (isolated molecules, Å, at the energy minimum)

CC(C)(C)CC(=O)C(=O)CO, C8H14O3:

25
CC(C)(C)CC(=O)C(=O)CO
C -1.7972 -1.6684 1.2814
C -0.5060 -1.0136 0.7988
C -0.2841 0.2895 1.5650
C 0.6665 -1.9596 1.0411
C -0.6671 -0.7377 -0.7157
C 0.4802 0.0400 -1.2869
O 1.5250 -0.4514 -1.6571
C 0.3312 1.5616 -1.4024
O -0.7284 2.1129 -1.2010
C 1.5563 2.3413 -1.7990
O 1.2865 3.7125 -1.8477
H -1.9955 -2.5899 0.7326
H -2.6480 -0.9998 1.1457
H -1.7240 -1.9149 2.3412
H 0.6696 0.7531 1.3033
H -1.0783 1.0086 1.3646
H -0.2625 0.0901 2.6366
H 1.6050 -1.5399 0.6809
H 0.7689 -2.1572 2.1087
H 0.5094 -2.9114 0.5324
H -0.7173 -1.6891 -1.2459
H -1.5891 -0.1802 -0.8799
H 2.3514 2.1228 -1.0808
H 1.8996 1.9664 -2.7671
H 0.3476 3.8144 -1.6488

Rotational constants (GHz): 2.074, 0.619, 0.561

CC(C)(C)CC(=O)C(=O)COc1ccccc1, C14H18O3:

35
CC(C)(C)CC(=O)C(=O)COc1ccccc1
C 1.9486 -2.2145 -2.1348
C 2.0389 -1.7864 -0.6727
C 1.8700 -0.2713 -0.5705
C 3.4016 -2.1807 -0.1096
C 0.9632 -2.5174 0.1667
C -0.4319 -2.0834 -0.1716
O -1.0850 -2.5277 -1.0933
C -1.0767 -0.9963 0.7041
O -0.5399 -0.5977 1.7073
C -2.4346 -0.5091 0.2311
O -2.9530 0.5036 1.0470
C -2.4255 1.7578 0.9174
C -2.9835 2.7269 1.7502
C -2.5320 4.0346 1.6866
C -1.5221 4.3926 0.7948
C -0.9722 3.4228 -0.0287
C -1.4162 2.1019 0.0255
H 2.7048 -1.6914 -2.7214
H 0.9710 -1.9906 -2.5607
H 2.1198 -3.2867 -2.2375
H 2.7002 0.2289 -1.0700
H 1.8399 0.0603 0.4673
H 0.9516 0.0603 -1.0605
H 3.5355 -3.2628 -0.1356
H 4.1999 -1.7268 -0.6978
H 3.5079 -1.8475 0.9234
H 1.1438 -2.3229 1.2235
H 1.0332 -3.5885 -0.0248
H -2.3790 -0.2162 -0.8200
H -3.1304 -1.3455 0.2870
H -3.7643 2.4314 2.4359
H -2.9693 4.7790 2.3369
H -1.1706 5.4127 0.7477
H -0.1843 3.6820 -0.7219
H -0.9593 1.3685 -0.6210

Rotational constants (GHz): 0.891, 0.250, 0.219

CC(C)(C)CC(=O)C(=O)Cc1ccc(Cl)cc1, C14H17ClO2:

34
CC(C)(C)CC(=O)C(=O)Cc1ccc(Cl)cc1
C 0.9900 -1.3062 0.3102
C 1.8197 -0.7459 -0.8441
C 2.9533 -1.7159 -1.1664
C 2.4048 0.6058 -0.4438
C 0.9634 -0.6033 -2.1258
C -0.2372 0.2740 -1.9328
O -0.2292 1.4770 -2.0890
C -1.5646 -0.4003 -1.5333
O -1.7217 -1.5851 -1.7169
C -2.6090 0.4972 -0.9084
C -2.2026 0.7743 0.5196
C -1.4523 1.9018 0.8491
C -1.0219 2.1131 2.1540
C -1.3461 1.1841 3.1330
Cl -0.8165 1.4430 4.7604
C -2.0920 0.0528 2.8289
C -2.5133 -0.1460 1.5204
H 0.2248 -0.6001 0.6392
H 0.4966 -2.2375 0.0295
H 1.6357 -1.5044 1.1666
H 3.5589 -1.3483 -1.9959
H 2.5610 -2.6966 -1.4385
H 3.6041 -1.8385 -0.2999
H 3.0400 0.4881 0.4351
H 3.0100 1.0239 -1.2491
H 1.6238 1.3263 -0.2012
H 1.5742 -0.1542 -2.9094
H 0.6313 -1.5918 -2.4422
H -3.5611 -0.0269 -0.9477
H -2.6685 1.4271 -1.4697
H -1.1921 2.6128 0.0769
H -0.4426 2.9871 2.4120
H -2.3364 -0.6563 3.6057
H -3.0845 -1.0314 1.2735

Rotational constants (GHz): 0.609, 0.274, 0.230

CC(C)CC(=O)C(=O)CC#N, C8H11NO2:

22
CC(C)CC(=O)C(=O)CC#N
C -1.5349 -1.8253 0.5778
C -1.7041 -0.3110 0.5438
C -2.5656 0.1594 1.7085
C -0.3535 0.3909 0.5842
C 0.4599 0.2302 -0.6657
O 0.0662 -0.2624 -1.6992
C 1.8992 0.7692 -0.6206
O 2.3426 1.2821 0.3736
C 2.6761 0.5996 -1.9155
C 4.0332 1.1199 -1.8174
N 5.1112 1.5292 -1.7532
H -0.9381 -2.1819 -0.2596
H -2.5041 -2.3205 0.5332
H -1.0476 -2.1304 1.5061
H -2.1959 -0.0392 -0.3928
H -2.0889 -0.0812 2.6604
H -3.5389 -0.3293 1.6907
H -2.7268 1.2370 1.6765
H -0.4684 1.4691 0.7387
H 0.2499 0.0519 1.4310
H 2.6931 -0.4573 -2.1816
H 2.1356 1.0999 -2.7192

Rotational constants (GHz): 3.176, 0.457, 0.423

CC(C)CC(=O)C(=O)CCO, C8H14O3:

25
CC(C)CC(=O)C(=O)CCO
C -0.7914 -2.2078 1.8270
C 0.4156 -2.1433 0.8987
C 0.6773 -3.5016 0.2611
C 0.2168 -1.0913 -0.1837
C 0.2640 0.3237 0.3195
O 0.5824 0.6466 1.4419
C -0.0964 1.4272 -0.6910
O -0.4473 1.1176 -1.8109
C 0.0208 2.8475 -0.2174
C -0.4581 3.8406 -1.2598
O 0.3360 3.8126 -2.4294
H -0.9825 -1.2471 2.3013
H -1.6825 -2.5030 1.2690
H -0.6324 -2.9448 2.6137
H 1.2881 -1.8555 1.4892
H 1.5620 -3.4789 -0.3752
H 0.8280 -4.2650 1.0238
H -0.1710 -3.8078 -0.3540
H -0.7284 -1.2356 -0.7143
H 0.9860 -1.1688 -0.9593
H -0.5337 2.9439 0.7185
H 1.0673 3.0288 0.0386
H -0.3842 4.8498 -0.8615
H -1.5078 3.6491 -1.4982
H 0.1717 2.9632 -2.8478

Rotational constants (GHz): 2.823, 0.453, 0.417

CC(C)CC(=O)C(=O)Cc1ccc(Cl)cc1, C13H15ClO2:

31
CC(C)CC(=O)C(=O)Cc1ccc(Cl)cc1
C -1.4178 -0.7243 -3.1516
C -0.8736 -0.1976 -1.8307
C 0.6428 -0.3360 -1.7706
C -1.3100 1.2652 -1.6442
C -0.9049 1.7913 -0.3016
O -0.0679 2.6469 -0.1137
C -1.6233 1.1874 0.9191
O -2.7331 0.7217 0.7974
C -0.8483 1.2019 2.2143
C 0.3057 0.2368 2.0780
C 0.0565 -1.1347 2.0195
C 1.0931 -2.0416 1.8397
C 2.3915 -1.5651 1.7148
Cl 3.6903 -2.6864 1.4882
C 2.6642 -0.2051 1.7654
C 1.6155 0.6902 1.9418
H -2.5051 -0.6611 -3.1844
H -1.0181 -0.1457 -3.9863
H -1.1316 -1.7653 -3.2990
H -1.3130 -0.7860 -1.0202
H 1.1104 0.2659 -2.5522
H 0.9381 -1.3741 -1.9222
H 1.0482 -0.0120 -0.8114
H -2.3967 1.3232 -1.7215
H -0.8551 1.8964 -2.4077
H -1.5245 0.9056 3.0132
H -0.4731 2.2070 2.3969
H -0.9594 -1.4979 2.1127
H 0.9021 -3.1034 1.7964
H 3.6806 0.1443 1.6618
H 1.8169 1.7525 1.9582

Rotational constants (GHz): 0.692, 0.306, 0.258